**Vibrations (computed, isolated molecules, harmonic)**

CC(C)[C@]1(OC(F)(F)F)C[C@H]2CCO[C@@H]2[C@@H]2NCS[C@H]2N1, C13H21F3N2O2S

Frequencies (harmonic, cm-1): 23, 38, 59, 83, 97, 116, 120, 140, 157, 174, 189, 211, 220, 243, 254, 258, 271, 303, 314, 353, 370, 379, 404, 423, 449, 475, 499, 508, 545, 569, 600, 623, 644, 661, 672, 688, 701, 728, 738, 812, 824, 834, 856, 904, 914, 931, 948, 951, 955, 969, 980, 990, 1008, 1031, 1055, 1084, 1089, 1110, 1121, 1149, 1154, 1170, 1171, 1193, 1199, 1215, 1219, 1226, 1232, 1252, 1254, 1266, 1279, 1294, 1302, 1312, 1329, 1344, 1357, 1370, 1375, 1383, 1384, 1393, 1402, 1410, 1415, 1418, 1430, 1479, 1482, 1498, 1502, 1505, 1506, 1513, 1522, 1525, 1534, 2995, 3042, 3043, 3045, 3049, 3053, 3059, 3062, 3081, 3083, 3096, 3108, 3113, 3114, 3116, 3120, 3146, 3150, 3154, 3529, 3574
Zero-point energy: 917 kJ/mol
Entropy at 298.15 K (vibrations below 60 cm^-1 counted as 60): 599.1 J/(mol K)
Rotational constants (GHz): 0.353, 0.260, 0.213

CC(C)[C@]1(O[C@]2(N)CCCN2)NNC[C@H]1S(C)(=O)=O, C11H24N4O3S

Frequencies (harmonic, cm-1): 56, 65, 79, 105, 113, 132, 154, 174, 184, 196, 201, 220, 224, 228, 253, 263, 274, 280, 304, 333, 350, 368, 396, 416, 452, 465, 469, 502, 519, 556, 569, 605, 639, 644, 711, 728, 753, 771, 809, 844, 852, 888, 900, 913, 924, 935, 940, 941, 954, 960, 970, 979, 992, 1005, 1020, 1043, 1069, 1080, 1085, 1102, 1126, 1153, 1164, 1177, 1187, 1202, 1207, 1215, 1225, 1248, 1263, 1270, 1281, 1321, 1329, 1334, 1347, 1349, 1355, 1362, 1370, 1373, 1392, 1406, 1426, 1450, 1458, 1464, 1464, 1483, 1489, 1497, 1498, 1501, 1511, 1518, 1547, 1587, 1632, 2991, 3030, 3043, 3044, 3047, 3057, 3060, 3061, 3070, 3077, 3111, 3115, 3117, 3122, 3136, 3137, 3138, 3165, 3175, 3419, 3497, 3508, 3591, 3604
Zero-point energy: 984 kJ/mol
Entropy at 298.15 K (vibrations below 60 cm^-1 counted as 60): 582.3 J/(mol K)
Rotational constants (GHz): 0.531, 0.307, 0.291

CC(C)[C@]1(O[C@@]2(N)CCCN2)NNC[C@H]1S(C)(=O)=O, C11H24N4O3S

Frequencies (harmonic, cm-1): 48, 63, 76, 87, 96, 101, 118, 161, 185, 198, 207, 213, 221, 238, 250, 257, 261, 298, 315, 319, 358, 375, 382, 395, 416, 465, 475, 502, 529, 542, 578, 620, 677, 697, 724, 753, 759, 778, 832, 844, 872, 881, 894, 912, 918, 934, 941, 959, 969, 969, 988, 990, 1003, 1020, 1030, 1042, 1060, 1072, 1085, 1100, 1110, 1120, 1158, 1163, 1170, 1184, 1201, 1227, 1246, 1268, 1277, 1289, 1304, 1314, 1315, 1338, 1348, 1356, 1358, 1360, 1364, 1380, 1390, 1405, 1425, 1453, 1463, 1463, 1488, 1493, 1497, 1500, 1503, 1505, 1519, 1521, 1523, 1606, 1670, 3031, 3038, 3046, 3055, 3059, 3065, 3073, 3082, 3092, 3101, 3106, 3108, 3109, 3117, 3125, 3137, 3142, 3164, 3172, 3404, 3467, 3512, 3538, 3606
Zero-point energy: 985 kJ/mol
Entropy at 298.15 K (vibrations below 60 cm^-1 counted as 60): 590.5 J/(mol K)
Rotational constants (GHz): 0.450, 0.349, 0.272

CC(C)[C@]1(P(C)C)S[C@H](OC(F)(F)F)CC[C@H]1C#N, C12H19F3NOPS

Frequencies (harmonic, cm-1): 35, 47, 55, 87, 98, 104, 112, 130, 161, 176, 187, 197, 206, 215, 219, 236, 261, 274, 284, 293, 307, 310, 346, 362, 384, 389, 419, 446, 459, 481, 517, 542, 606, 619, 632, 669, 681, 687, 721, 743, 782, 834, 841, 857, 868, 890, 918, 924, 934, 957, 964, 977, 982, 993, 1032, 1052, 1090, 1128, 1149, 1166, 1190, 1205, 1207, 1224, 1272, 1284, 1305, 1322, 1327, 1336, 1343, 1354, 1371, 1380, 1390, 1404, 1410, 1422, 1467, 1472, 1481, 1482, 1486, 1494, 1499, 1504, 1516, 1522, 2286, 3032, 3039, 3040, 3045, 3054, 3063, 3073, 3086, 3090, 3104, 3110, 3111, 3118, 3120, 3122, 3124, 3140, 3145, 3154
Zero-point energy: 794 kJ/mol
Entropy at 298.15 K (vibrations below 60 cm^-1 counted as 60): 617.7 J/(mol K)
Rotational constants (GHz): 0.543, 0.228, 0.206

CC(C)[C@]1(P(C)C)S[C@H](OC(F)(F)F)CC[C@@H]1C#N, C12H19F3NOPS

Frequencies (harmonic, cm-1): 24, 46, 54, 83, 96, 104, 125, 130, 152, 176, 182, 203, 213, 238, 259, 262, 267, 282, 289, 299, 306, 319, 353, 358, 383, 399, 416, 447, 451, 484, 495, 542, 555, 627, 636, 641, 673, 693, 718, 748, 812, 824, 843, 859, 876, 894, 914, 922, 938, 950, 974, 977, 987, 1007, 1046, 1085, 1099, 1122, 1153, 1159, 1191, 1206, 1216, 1237, 1271, 1302, 1315, 1318, 1332, 1334, 1340, 1362, 1375, 1385, 1394, 1402, 1406, 1425, 1469, 1471, 1479, 1480, 1489, 1499, 1503, 1504, 1517, 1523, 2282, 3026, 3032, 3038, 3042, 3047, 3048, 3066, 3081, 3089, 3100, 3107, 3113, 3114, 3116, 3116, 3125, 3131, 3132, 3157
Zero-point energy: 795 kJ/mol
Entropy at 298.15 K (vibrations below 60 cm^-1 counted as 60): 614.7 J/(mol K)
Rotational constants (GHz): 0.522, 0.221, 0.205

CC(C)[C@]1(P(C)C)S[C@@H](OC(F)(F)F)CC[C@@H]1C#N, C12H19F3NOPS

Frequencies (harmonic, cm-1): 17, 45, 53, 85, 97, 103, 126, 136, 139, 176, 191, 202, 223, 239, 257, 262, 268, 280, 289, 290, 301, 314, 320, 348, 384, 403, 415, 444, 449, 475, 487, 523, 552, 629, 634, 647, 671, 693, 719, 739, 817, 841, 847, 859, 885, 896, 911, 920, 937, 947, 976, 983, 1005, 1036, 1054, 1086, 1112, 1123, 1156, 1161, 1187, 1200, 1210, 1251, 1276, 1298, 1317, 1321, 1327, 1333, 1342, 1350, 1358, 1375, 1390, 1405, 1425, 1429, 1469, 1470, 1481, 1489, 1490, 1500, 1503, 1504, 1516, 1524, 2283, 3028, 3028, 3035, 3037, 3044, 3045, 3055, 3063, 3081, 3098, 3108, 3110, 3113, 3114, 3118, 3128, 3134, 3135, 3157
Zero-point energy: 794 kJ/mol
Entropy at 298.15 K (vibrations below 60 cm^-1 counted as 60): 616.3 J/(mol K)
Rotational constants (GHz): 0.532, 0.200, 0.185